# Computed bond dissociation enthalpies of O=CCC=CF (gas phase, 298.15 K, ±0.018 eV)

bond: radicals formed | bond dissociation enthalpy (eV)
C-F: [CH]=CCC=O + fluorine atom ([F]) | 5.398
C-H: O=CCC=[C]F + hydrogen atom ([H]) | 4.931
C-H: O=CC[C]=CF + hydrogen atom ([H]) | 4.870
C-C: [CH2]C=O + [CH]=CF | 4.223
C-H: O=[C]CC=CF + hydrogen atom ([H]) | 3.885
C-H: O=C[CH]C=CF + hydrogen atom ([H]) | 3.467
C-C: formyl radical ([CH]=O) + [CH2]C=CF | 2.978